Tautomers, computed (isolated molecules, 298.15 K, ±0.02 eV)

tautomer A             tautomer B             ΔH (A to B) (eV)  ΔG (A to B) (eV)
CC(C)(C)COC(O)=C(N)CO  CC(C)(C)COC(=O)C(N)CO  -1.067            -1.053
CC(C)(C)COC(O)C(N)=CO  CC(C)(C)COC(=O)C(N)CO  -0.953            -0.921
CC(C)(C)COC(O)C(=N)CO  CC(C)(C)COC(=O)C(N)CO  -0.899            -0.864
CC(C)(C)COC(O)C(N)C=O  CC(C)(C)COC(=O)C(N)CO  -0.690            -0.665